# Calculated conformers (isolated molecules, atoms numbered as in the SMILES, hydrogens last, ±0.1 kcal/mol)

## C#CC/C(=C\S)C1CC1

conformer	shape	ΔE (kcal/mol)
1	C2-C3-C4-C5 -112°; C4-C5-S6-H14 -155°; C3-C4-C7-C8 151°	0.00
2	C2-C3-C4-C5 79°; C4-C5-S6-H14 -28°; C3-C4-C7-C8 153°	0.02
3	C2-C3-C4-C5 79°; C4-C5-S6-H14 -32°; C3-C4-C7-C8 -152°	0.16
4	C2-C3-C4-C5 -94°; C4-C5-S6-H14 -156°; C3-C4-C7-C8 -153°	0.22

## O=C(OCBr)OCc1ccc(Cl)cc1

conformer	shape	ΔE (kcal/mol)
1	O1-C2-O3-C4 5°; C2-O3-C4-Br5 84°; O1-C2-O6-C7 4°; C2-O6-C7-C8 82°; O6-C7-C8-C9 -99°	0.00
2	O1-C2-O3-C4 5°; C2-O3-C4-Br5 83°; O1-C2-O6-C7 -4°; C2-O6-C7-C8 -83°; O6-C7-C8-C9 -81°	0.04
3	O1-C2-O3-C4 5°; C2-O3-C4-Br5 84°; O1-C2-O6-C7 -1°; C2-O6-C7-C8 -178°; O6-C7-C8-C9 58°	1.02
4	O1-C2-O3-C4 5°; C2-O3-C4-Br5 84°; O1-C2-O6-C7 1°; C2-O6-C7-C8 -179°; O6-C7-C8-C9 122°	1.10
5	O1-C2-O3-C4 0°; C2-O3-C4-Br5 -177°; O1-C2-O6-C7 3°; C2-O6-C7-C8 82°; O6-C7-C8-C9 77°	2.39

## C#CCCC(=O)O[C@@H](C=C)S(C)(=O)=O

conformer	shape	ΔE (kcal/mol)
1	C2-C3-C4-C5 180°; C3-C4-C5-O6 -3°; C4-C5-O7-C8 172°; C5-O7-C8-C9 135°; O7-C8-C9-C10 -2°	0.00
2	C2-C3-C4-C5 -69°; C3-C4-C5-O6 -28°; C4-C5-O7-C8 171°; C5-O7-C8-C9 130°; O7-C8-C9-C10 -4°	0.26
3	C2-C3-C4-C5 67°; C3-C4-C5-O6 34°; C4-C5-O7-C8 -177°; C5-O7-C8-C9 139°; O7-C8-C9-C10 0°	0.51
4	C2-C3-C4-C5 66°; C3-C4-C5-O6 66°; C4-C5-O7-C8 178°; C5-O7-C8-C9 131°; O7-C8-C9-C10 -1°	1.28
5	C2-C3-C4-C5 179°; C3-C4-C5-O6 95°; C4-C5-O7-C8 171°; C5-O7-C8-C9 164°; O7-C8-C9-C10 0°	2.15

## CC(=O)N[C@@H]1C[C@@H](NCc2ncon2)SCC[C@@H]1C(C)(C)C

conformer	shape	ΔE (kcal/mol)
1	C1-C2-N4-C5 178°; C2-N4-C5-C6 -112°; C6-C7-N8-C9 -161°; C7-N8-C9-C10 62°; N8-C9-C10-N11 53°	0.00
2	C1-C2-N4-C5 177°; C2-N4-C5-C6 -113°; C6-C7-N8-C9 -169°; C7-N8-C9-C10 77°; N8-C9-C10-N11 79°	0.56
3	C1-C2-N4-C5 178°; C2-N4-C5-C6 -112°; C6-C7-N8-C9 -68°; C7-N8-C9-C10 -167°; N8-C9-C10-N11 51°	2.00
4	C1-C2-N4-C5 179°; C2-N4-C5-C6 -88°; C6-C7-N8-C9 -66°; C7-N8-C9-C10 -60°; N8-C9-C10-N11 79°	5.46

## CC(=O)N[C@@H]1C[C@H](NCc2ncon2)SCC[C@H]1C(C)(C)C

conformer	shape	ΔE (kcal/mol)
1	C1-C2-N4-C5 173°; C2-N4-C5-C6 -73°; C6-C7-N8-C9 173°; C7-N8-C9-C10 175°; N8-C9-C10-N11 -51°	0.00
2	C1-C2-N4-C5 -178°; C2-N4-C5-C6 -79°; C6-C7-N8-C9 163°; C7-N8-C9-C10 -70°; N8-C9-C10-N11 71°	1.25
3	C1-C2-N4-C5 177°; C2-N4-C5-C6 -77°; C6-C7-N8-C9 140°; C7-N8-C9-C10 -68°; N8-C9-C10-N11 -63°	1.73
4	C1-C2-N4-C5 173°; C2-N4-C5-C6 -121°; C6-C7-N8-C9 153°; C7-N8-C9-C10 -71°; N8-C9-C10-N11 172°	2.27
5	C1-C2-N4-C5 177°; C2-N4-C5-C6 -97°; C6-C7-N8-C9 165°; C7-N8-C9-C10 -79°; N8-C9-C10-N11 -79°	2.40

## CC(=O)OC[C@@H](C#N)c1ccc(C)cc1

conformer	shape	ΔE (kcal/mol)
1	C1-C2-O4-C5 -179°; C2-O4-C5-C6 78°; O4-C5-C6-C7 60°; C5-C6-C9-C10 80°	0.00
2	C1-C2-O4-C5 178°; C2-O4-C5-C6 -73°; O4-C5-C6-C7 -172°; C5-C6-C9-C10 -78°	0.77
3	C1-C2-O4-C5 175°; C2-O4-C5-C6 -104°; O4-C5-C6-C7 -64°; C5-C6-C9-C10 81°	1.33
4	C1-C2-O4-C5 -180°; C2-O4-C5-C6 -179°; O4-C5-C6-C7 -62°; C5-C6-C9-C10 -97°	1.59
5	C1-C2-O4-C5 -180°; C2-O4-C5-C6 -178°; O4-C5-C6-C7 -62°; C5-C6-C9-C10 83°	1.59